Computed proton affinities (gas phase, 298.15 K, ±0.5 kcal/mol):

**N#CCCC(=O)N=[N+]=[N-]**

ion formed	atom	proton affinity (kcal/mol)
N#CCCC(=[OH+])N=[N+]=[N-]	O	191.7
[N-]=[N+]=NC(=O)CCC#[NH+]	N	187.1

**N#Cc1ccc(CC(=O)N=[N+]=[N-])cc1**

ion formed	atom	proton affinity (kcal/mol)
[N-]=[N+]=NC(=O)Cc1ccc(C#[NH+])cc1	N	195.7
N#Cc1ccc(CC(=[OH+])N=[N+]=[N-])cc1	O	194.0